Electron affinities of radicals (computed, isolated molecules, 298.15 K, ±2 kJ/mol):

| radical | anion | electron affinity (kJ/mol) |
| --- | --- | --- |
| CC[CH]C(=O)N(C)CC(C)C | CC[CH-]C(=O)N(C)CC(C)C | 145 |
| Cc1ccc(C2C=C[C](C=O)C=C2)cc1 | Cc1ccc(C2C=C[C-](C=O)C=C2)cc1 | 187 |
| [O]C1CCN(C=O)CC1 | O=CN1CCC([O-])CC1 | 238 |